# Bond dissociation enthalpy by substituent, calculated (gas phase, 298.15 K, ±0.5 kcal/mol)

substituent: molecule; product; bond dissociation enthalpy (kcal/mol)
- acetyl: CC(=O)CCCCCCl; [CH2]CCCC(C)=O + [CH2]Cl; 88.8
- methylthio: CSCCCCCCl; [CH2]CCCSC + [CH2]Cl; 88.3
- ethynyl: C#CCCCCCCl; C#CCCC[CH2] + [CH2]Cl; 88.7
- cyano: N#CCCCCCCl; [CH2]CCCC#N + [CH2]Cl; 88.4
- carbamoyl: NC(=O)CCCCCCl; [CH2]CCCC(N)=O + [CH2]Cl; 89.2
- bromo: ClCCCCCBr; [CH2]Cl + [CH2]CCCBr; 88.4
- phenyl: ClCCCCCc1ccccc1; [CH2]Cl + [CH2]CCCc1ccccc1; 88.4
- ethyl: CCCCCCCCl; [CH2]CCCCC + [CH2]Cl; 88.7

- methyl: CCC(C)(C)C(=O)O; CC[C](C)C(=O)O + [CH3]; 80.0
- tert-butyl: CC(C)(C)CC(C)(C)C(=O)O; C[C](CC(C)(C)C)C(=O)O + [CH3]; 75.9
- acetamido: CC(=O)NCC(C)(C)C(=O)O; C[C](CNC(C)=O)C(=O)O + [CH3]; 82.1
- hydroxy: CC(C)(CO)C(=O)O; [CH3] + C[C](CO)C(=O)O; 82.4
- formyl: CC(C)(CC=O)C(=O)O; [CH3] + C[C](CC=O)C(=O)O; 80.9
- vinyl: C=CCC(C)(C)C(=O)O; C=CC[C](C)C(=O)O + [CH3]; 80.1
- isopropyl: CC(C)CC(C)(C)C(=O)O; C[C](CC(C)C)C(=O)O + [CH3]; 78.4
- bromo: CC(C)(CBr)C(=O)O; [CH3] + C[C](CBr)C(=O)O; 79.4

- cyclopropyl: C(CCC1CC1)CCC1CC1; [CH2]CCC1CC1 + [CH2]CC1CC1; 88.4
- acetamido: CC(=O)NCCCCCC1CC1; [CH2]CNC(C)=O + [CH2]CCC1CC1; 89.8
- nitro: O=[N+]([O-])CCCCCC1CC1; [CH2]C[N+](=O)[O-] + [CH2]CCC1CC1; 90.8
- acetoxy: CC(=O)OCCCCCC1CC1; [CH2]COC(C)=O + [CH2]CCC1CC1; 90.2
- methyl: CCCCCCC1CC1; [CH2]CC + [CH2]CCC1CC1; 88.2
- dimethylamino: CN(C)CCCCCC1CC1; [CH2]CN(C)C + [CH2]CCC1CC1; 88.6
- methoxycarbonyl: COC(=O)CCCCCC1CC1; [CH2]CC(=O)OC + [CH2]CCC1CC1; 89.3
- bromo: BrCCCCCC1CC1; [CH2]CBr + [CH2]CCC1CC1; 87.1